Conformers, calculated (isolated molecules, atoms numbered as in the SMILES, hydrogens last, machine-learned potential, ±0.1 kcal/mol)

O=S(=O)(Nc1ncns1)[C@@H](CCc1cnn[nH]1)[C@H]1CCCNC1:

conformer: shape, energy above the lowest (kcal/mol)
- 1: O1-S2-N4-C5 40°; S2-N4-C5-N6 161°; O1-S2-C10-C11 78°; S2-C10-C11-C12 -63°; C10-C11-C12-C13 -57°; C10 on C18 equatorial; hydrogen bond N17-H···O1 2.10 Å, 0.00
- 2: O1-S2-N4-C5 46°; S2-N4-C5-N6 157°; O1-S2-C10-C11 65°; S2-C10-C11-C12 -141°; C10-C11-C12-C13 60°; C10 on C18 equatorial; hydrogen bond N17-H···O1 2.12 Å, 1.09
- 3: O1-S2-N4-C5 46°; S2-N4-C5-N6 154°; O1-S2-C10-C11 62°; S2-C10-C11-C12 -83°; C10-C11-C12-C13 178°; C10 on C18 equatorial, 1.61
- 4: O1-S2-N4-C5 -176°; S2-N4-C5-N6 -153°; O1-S2-C10-C11 -32°; S2-C10-C11-C12 -57°; C10-C11-C12-C13 -170°; C10 on C18 equatorial, 4.50
- 5: O1-S2-N4-C5 -167°; S2-N4-C5-N6 -33°; O1-S2-C10-C11 -45°; S2-C10-C11-C12 76°; C10-C11-C12-C13 -172°; C10 on C18 equatorial, 6.82

O=S(=O)(Nc1ncns1)[C@@H]1C[C@@H]2CCCN[C@@H]2S1:

- 1: O1-S2-N4-C5 -154°; S2-N4-C5-N6 -153°; O1-S2-C10-C11 -37°; hydrogen bond N4-H···N16 2.20 Å; hydrogen bond N16-H···N6 2.27 Å, 0.00
- 2: O1-S2-N4-C5 25°; S2-N4-C5-N6 165°; O1-S2-C10-C11 55°; C11 on C12 equatorial; S18 on C17 axial, 0.73
- 3: O1-S2-N4-C5 -172°; S2-N4-C5-N6 -158°; O1-S2-C10-C11 58°, 2.93
- 4: O1-S2-N4-C5 35°; S2-N4-C5-N6 38°; O1-S2-C10-C11 178°; C11 on C12 equatorial; S18 on C17 axial, 4.04
- 5: O1-S2-N4-C5 176°; S2-N4-C5-N6 -7°; O1-S2-C10-C11 62°; hydrogen bond N16-H···O1 2.30 Å, 5.70